## Deprotonation enthalpies (calculated, isolated molecules, 298.15 K, machine-learned potential, ±0.03 eV)

### NCc1ccc2ccc(-c3ccccc3)cc2n1

ion formed	atom	deprotonation enthalpy (eV)
[NH-]Cc1ccc2ccc(-c3ccccc3)cc2n1	N	16.583

### NCc1ccc2ccc(-c3ccccc3)nc2c1

ion formed	atom	deprotonation enthalpy (eV)
[NH-]Cc1ccc2ccc(-c3ccccc3)nc2c1	N	16.621